**Conformers (calculated, isolated molecules, atoms numbered as in the SMILES, hydrogens last, machine-learned potential, ±0.1 kcal/mol)**

CNCO[C@@H]1CCC[C@@H](C(=O)OC)C1:

conformer	shape	ΔE (kcal/mol)
1	C1-N2-C3-O4 -60°; N2-C3-O4-C5 166°; C3-O4-C5-C6 -165°; C8-C9-C10-O11 100°; C9-C10-O12-C13 177°; O4 on C5 axial; C10 on C9 equatorial	0.00
2	C1-N2-C3-O4 60°; N2-C3-O4-C5 -163°; C3-O4-C5-C6 -72°; C8-C9-C10-O11 -9°; C9-C10-O12-C13 179°; O4 on C5 equatorial; C10 on C9 axial	0.76
3	C1-N2-C3-O4 -62°; N2-C3-O4-C5 178°; C3-O4-C5-C6 -82°; C8-C9-C10-O11 126°; C9-C10-O12-C13 -179°; O4 on C5 equatorial; C10 on C9 axial	0.79
4	C1-N2-C3-O4 75°; N2-C3-O4-C5 70°; C3-O4-C5-C6 -154°; C8-C9-C10-O11 -10°; C9-C10-O12-C13 179°; O4 on C5 equatorial; C10 on C9 axial	1.44
5	C1-N2-C3-O4 -174°; N2-C3-O4-C5 74°; C3-O4-C5-C6 -145°; C8-C9-C10-O11 133°; C9-C10-O12-C13 -178°; O4 on C5 equatorial; C10 on C9 axial	2.08

CNCOC1CCCCCC1:

conformer	shape	ΔE (kcal/mol)
1	C1-N2-C3-O4 60°; N2-C3-O4-C5 179°; C3-O4-C5-C6 -83°	0.00
2	C1-N2-C3-O4 -59°; N2-C3-O4-C5 172°; C3-O4-C5-C6 71°	0.17
3	C1-N2-C3-O4 60°; N2-C3-O4-C5 179°; C3-O4-C5-C6 155°	0.34
4	C1-N2-C3-O4 -62°; N2-C3-O4-C5 171°; C3-O4-C5-C6 150°	0.54
5	C1-N2-C3-O4 176°; N2-C3-O4-C5 -73°; C3-O4-C5-C6 148°	0.91

CNCO[C@@H]1CSCC[C@H]([N+](=O)[O-])C1:

conformer	shape	ΔE (kcal/mol)
1	C1-N2-C3-O4 60°; N2-C3-O4-C5 -163°; C3-O4-C5-C6 -75°; C9-C10-N11-O12 88°	0.00
2	C1-N2-C3-O4 77°; N2-C3-O4-C5 68°; C3-O4-C5-C6 -152°; C9-C10-N11-O12 -69°	1.43
3	C1-N2-C3-O4 59°; N2-C3-O4-C5 -174°; C3-O4-C5-C6 -68°; C9-C10-N11-O12 -30°	1.55
4	C1-N2-C3-O4 -63°; N2-C3-O4-C5 174°; C3-O4-C5-C6 -84°; C9-C10-N11-O12 -43°	1.68
5	C1-N2-C3-O4 -173°; N2-C3-O4-C5 71°; C3-O4-C5-C6 -148°; C9-C10-N11-O12 -68°	2.20

CNCOC[Si](C)(C)n1ccc(/N=N\c2n[nH]c(Br)n2)n1:

conformer	shape	ΔE (kcal/mol)
1	C1-N2-C3-O4 -62°; N2-C3-O4-C5 176°; C3-O4-C5-Si6 180°; O4-C5-Si6-C7 58°; C5-Si6-N9-C10 116°	0.00
2	C1-N2-C3-O4 -61°; N2-C3-O4-C5 179°; C3-O4-C5-Si6 -176°; O4-C5-Si6-C7 -179°; C5-Si6-N9-C10 28°	0.29
3	C1-N2-C3-O4 175°; N2-C3-O4-C5 -59°; C3-O4-C5-Si6 136°; O4-C5-Si6-C7 -172°; C5-Si6-N9-C10 81°	0.57

CNCOc1c(N)nnn1[C@@H](O)[C@@H](C)c1ccccc1:

conformer	shape	ΔE (kcal/mol)
1	C1-N2-C3-O4 -62°; N2-C3-O4-C5 -168°; C3-O4-C5-C6 54°; C5-C6-N7-H27 -167°; N9-N10-C11-O12 158°	0.00
2	C1-N2-C3-O4 -178°; N2-C3-O4-C5 -66°; C3-O4-C5-C6 -2°; C5-C6-N7-H27 58°; N9-N10-C11-O12 -46°; hydrogen bond N7-H···N2 2.29 Å; hydrogen bond O12-H···N9 2.29 Å	1.08
3	C1-N2-C3-O4 73°; N2-C3-O4-C5 76°; C3-O4-C5-C6 -11°; C5-C6-N7-H27 -55°; N9-N10-C11-O12 -62°	3.13
4	C1-N2-C3-O4 -175°; N2-C3-O4-C5 77°; C3-O4-C5-C6 -13°; C5-C6-N7-H27 -175°; N9-N10-C11-O12 -64°; hydrogen bond N7-H···N2 2.27 Å	3.46
5	C1-N2-C3-O4 75°; N2-C3-O4-C5 78°; C3-O4-C5-C6 -13°; C5-C6-N7-H27 -176°; N9-N10-C11-O12 107°	3.52

CNCOc1c(N)nnn1[C@@H](O)[C@H](C)c1ccccc1:

conformer	shape	ΔE (kcal/mol)
1	C1-N2-C3-O4 -60°; N2-C3-O4-C5 -77°; C3-O4-C5-C6 72°; C5-C6-N7-H27 61°; N9-N10-C11-O12 -60°	0.00
2	C1-N2-C3-O4 -55°; N2-C3-O4-C5 -61°; C3-O4-C5-C6 -12°; C5-C6-N7-H27 155°; N9-N10-C11-O12 -25°; hydrogen bond O12-H···N9 2.07 Å	0.90
3	C1-N2-C3-O4 -68°; N2-C3-O4-C5 83°; C3-O4-C5-C6 56°; C5-C6-N7-H27 67°; N9-N10-C11-O12 -59°	0.93
4	C1-N2-C3-O4 -175°; N2-C3-O4-C5 -65°; C3-O4-C5-C6 -4°; C5-C6-N7-H27 178°; N9-N10-C11-O12 -51°; hydrogen bond N7-H···N2 2.28 Å	1.28
5	C1-N2-C3-O4 -73°; N2-C3-O4-C5 -84°; C3-O4-C5-C6 27°; C5-C6-N7-H27 43°; N9-N10-C11-O12 106°; hydrogen bond N7-H···N2 2.25 Å	3.64